## Vibrations of CC(C)C[Si@](C)(CO)c1cccc(C[C@H]2CSC[C@@H]2C(=O)O)c1, C18H28O3SSi, computed (isolated molecules, harmonic)

Vibrational wavenumbers, cm⁻¹: 19, 24, 31, 47, 56, 64, 80, 87, 93, 99, 117, 135, 139, 145, 158, 170, 196, 203, 210, 230, 236, 238, 251, 257, 281, 312, 347, 356, 365, 388, 403, 416, 440, 454, 493, 498, 515, 558, 603, 617, 627, 658, 689, 692, 709, 722, 733, 743, 765, 780, 792, 804, 819, 822, 838, 853, 893, 897, 918, 926, 930, 938, 973, 978, 979, 996, 1014, 1026, 1032, 1040, 1058, 1069, 1106, 1116, 1122, 1128, 1144, 1160, 1172, 1187, 1194, 1198, 1234, 1236, 1241, 1243, 1257, 1266, 1286, 1298, 1301, 1305, 1326, 1330, 1351, 1367, 1369, 1370, 1386, 1404, 1420, 1422, 1434, 1439, 1453, 1461, 1467, 1468, 1485, 1493, 1496, 1499, 1502, 1510, 1514, 1516, 1621, 1640, 1793, 2998, 3004, 3007, 3021, 3024, 3029, 3029, 3042, 3045, 3055, 3060, 3069, 3071, 3078, 3095, 3101, 3102, 3111, 3119, 3119, 3120, 3131, 3156, 3164, 3171, 3191, 3754, 3766
Zero-point energy: 1132.9 kJ/mol
Entropy at 298.15 K (vibrations below 60 cm^-1 counted as 60): 723.9 J/(mol K)
Rotational constants (GHz): 0.413, 0.121, 0.116